Calculated positions (Å) and forces (eV/Å, ±0.009), distorted molecules. Atoms in the order of the SMILES, hydrogens last

C=C(C)CC(=N)OCBr

Energy above the relaxed shape: 1.907 eV

{"atoms": ["C", "C", "C", "C", "C", "N", "O", "C", "Br", "H", "H", "H", "H", "H", "H", "H", "H", "H", "H"],
 "positions": [[0.36, 2.545, 0.69], [-0.208, 1.345, 0.739], [-1.719, 1.082, 1.076], [0.642, 0.174, 0.786], [0.572, -0.627, -0.556], [0.132, -0.179, -1.637], [0.988, -1.918, -0.289], [0.81, -2.747, -1.441], [-0.919, -3.572, -1.563], [-0.368, 3.456, 0.758], [1.278, 2.698, 0.5], [-2.098, 0.423, 0.326], [-1.809, 0.574, 2.025], [-2.23, 1.888, 1.13], [0.47, -0.627, 1.641], [1.746, 0.308, 1.015], [-0.231, 0.716, -1.558], [1.659, -3.596, -1.29], [1.025, -2.245, -2.365]],
 "forces": [[-8.796, 1.29, 0.916], [-1.463, 0.404, 2.163], [5.1, -4.528, -0.667], [2.197, -4.128, 0.435], [-0.124, 0.698, 3.13], [0.632, -2.89, -1.037], [-0.778, 0.523, -2.334], [3.367, -2.417, 1.284], [-0.011, 0.093, 0.106], [1.653, -1.551, -0.193], [6.564, 1.03, -1.115], [-0.485, -0.43, -0.489], [0.244, -0.255, 0.252], [-3.371, 5.564, 0.071], [-0.554, 1.692, -1.595], [-1.107, 0.644, -0.66], [-0.424, 2.096, 0.268], [-2.367, 1.758, -0.389], [-0.277, 0.407, -0.146]]}

C=C(C)/C=C\Cl

Energy above the relaxed shape: 0.421 eV

{"atoms": ["C", "C", "C", "C", "C", "Cl", "H", "H", "H", "H", "H", "H", "H"],
 "positions": [[-1.308, 0.416, -1.284], [-0.274, 0.211, -0.387], [1.073, 0.613, -0.789], [-0.622, -0.506, 0.854], [0.15, -0.882, 1.836], [1.845, -0.729, 2.056], [-1.099, 0.961, -2.212], [-2.259, 0.183, -1.041], [1.525, 1.275, -0.048], [1.125, 1.041, -1.735], [1.755, -0.327, -0.783], [-1.648, -0.723, 0.932], [-0.324, -1.396, 2.678]],
 "forces": [[4.287, 1.079, 0.338], [-2.732, -0.252, -1.521], [2.327, -2.285, 2.169], [0.849, 1.51, -2.255], [0.112, -1.177, 2.233], [0.098, 0.148, -0.168], [-0.226, -0.385, 0.391], [-2.952, -0.822, 0.583], [0.028, 0.061, -0.111], [-0.14, 0.77, -1.597], [-0.953, 1.508, -0.104], [-1.089, -0.324, 0.292], [0.389, 0.17, -0.248]]}